# Bonds broken and formed (computed, gas phase, 298.15 K, bond dissociation enthalpies in kcal/mol, from a machine-learned potential, ±0.5 kcal/mol)

O=C(O)c1cscn1 + Cl (hydrogen chloride) -> O=C(O)Cl + c1cscn1: ΔH 12.3 kcal/mol
  broken: C-C in O=C(O)c1cscn1 108.0, Cl-H in Cl (hydrogen chloride) 103.0
  formed: C-Cl in O=C(O)Cl 84.1, C-H in c1cscn1 114.6